# Reaction energies (calculated, gas phase, 298.15 K, ±2 kJ/mol)

reaction: type | heat of reaction (kJ/mol)
- CCCC(C)(C)CN + C -> CCCC(C)C + CCN: exchange of groups with methane | 19
- CCCC(C)(C)CN + C -> CC + CCCC(C)CN: exchange of groups with methane | 20
- CCCC(C)(C)CN + ClCl -> CC(C)(CN)CCCCl + Cl: chlorination of a saturated carbon | -123
- CCCC(C)(C)CN + ClCl -> CCCC(C)(C)C(N)Cl + Cl: chlorination of a saturated carbon | -148
- CCCC(C)(C)CO -> CCCC(C)(C)C=O + [H][H]: loss of hydrogen from the alcohol | 67
- CCCC(C)(C)CO + C -> CCCC(C)(C)C + CO: exchange of groups with methane | 23
- CCCC(C)(C)CO + ClCl -> CCCC(C)(CO)CCl + Cl: chlorination of a saturated carbon | -120
- CCCC(C)(C)CO + C -> CC + CCCC(C)CO: exchange of groups with methane | 20
- CCCC(C)(C)CO + ClCl -> CCCC(C)(C)C(O)Cl + Cl: chlorination of a saturated carbon | -143
- CCCC(C)(C)F + ClCl -> CC(Cl)CC(C)(C)F + Cl: chlorination of a saturated carbon | -128
- CCCC(C)(C)F + ClCl -> CC(C)(F)CCCCl + Cl: chlorination of a saturated carbon | -119
- CCCC(C)(C)F + C -> CC(C)(C)F + CCC: exchange of groups with methane | 8
- CCCC(C)(C)N + ClCl -> CCCC(C)(N)CCl + Cl: chlorination of a saturated carbon | -124
- CCCC(C)(C)N + ClCl -> CC(C)(N)CCCCl + Cl: chlorination of a saturated carbon | -124
- CCCC(C)(C)N + C -> CC(C)N + CCCC: exchange of groups with methane | 21